Proton affinity by substituent (calculated, isolated molecules, 298.15 K, from a machine-learned potential, ±3 kJ/mol)

substituent,molecule,product,proton affinity (kJ/mol)
cyano,N#CC1CCN(Cc2ccccc2)CC1,N#CC1CC[NH+](Cc2ccccc2)CC1,955.4
trifluoromethyl,FC(F)(F)C1CCN(Cc2ccccc2)CC1,FC(F)(F)C1CC[NH+](Cc2ccccc2)CC1,956.5
bromo,BrC1CCN(Cc2ccccc2)CC1,BrC1CC[NH+](Cc2ccccc2)CC1,969.6
chloro,ClC1CCN(Cc2ccccc2)CC1,ClC1CC[NH+](Cc2ccccc2)CC1,969.8
fluoro,FC1CCN(Cc2ccccc2)CC1,FC1CC[NH+](Cc2ccccc2)CC1,971.6
acetoxy,CC(=O)OC1CCN(Cc2ccccc2)CC1,CC(=O)OC1CC[NH+](Cc2ccccc2)CC1,973.0
formyl,O=CC1CCN(Cc2ccccc2)CC1,O=CC1CC[NH+](Cc2ccccc2)CC1,973.5
mercapto,SC1CCN(Cc2ccccc2)CC1,SC1CC[NH+](Cc2ccccc2)CC1,975.4
methoxycarbonyl,COC(=O)C1CCN(Cc2ccccc2)CC1,COC(=O)C1CC[NH+](Cc2ccccc2)CC1,977.1
hydroxy,OC1CCN(Cc2ccccc2)CC1,OC1CC[NH+](Cc2ccccc2)CC1,979.7
carboxy,O=C(O)C1CCN(Cc2ccccc2)CC1,O=C(O)C1CC[NH+](Cc2ccccc2)CC1,980.1
vinyl,C=CC1CCN(Cc2ccccc2)CC1,C=CC1CC[NH+](Cc2ccccc2)CC1,981.3
ethynyl,C#CC1CCN(Cc2ccccc2)CC1,C#CC1CC[NH+](Cc2ccccc2)CC1,981.7
methylthio,CSC1CCN(Cc2ccccc2)CC1,CSC1CC[NH+](Cc2ccccc2)CC1,984.1
H,c1ccc(CN2CCCCC2)cc1,c1ccc(C[NH+]2CCCCC2)cc1,984.8
methoxy,COC1CCN(Cc2ccccc2)CC1,COC1CC[NH+](Cc2ccccc2)CC1,986.4
methyl,CC1CCN(Cc2ccccc2)CC1,CC1CC[NH+](Cc2ccccc2)CC1,986.7
dimethylamino,CN(C)C1CCN(Cc2ccccc2)CC1,CN(C)C1CC[NH+](Cc2ccccc2)CC1,986.9
cyclopropyl,c1ccc(CN2CCC(C3CC3)CC2)cc1,c1ccc(C[NH+]2CCC(C3CC3)CC2)cc1,988.8
ethyl,CCC1CCN(Cc2ccccc2)CC1,CCC1CC[NH+](Cc2ccccc2)CC1,988.8
isopropyl,CC(C)C1CCN(Cc2ccccc2)CC1,CC(C)C1CC[NH+](Cc2ccccc2)CC1,990.1
tert-butyl,CC(C)(C)C1CCN(Cc2ccccc2)CC1,CC(C)(C)C1CC[NH+](Cc2ccccc2)CC1,991.2
acetyl,CC(=O)C1CCN(Cc2ccccc2)CC1,CC(=O)C1CC[NH+](Cc2ccccc2)CC1,992.7
amino,NC1CCN(Cc2ccccc2)CC1,NC1CC[NH+](Cc2ccccc2)CC1,994.3
aminomethyl,NCC1CCN(Cc2ccccc2)CC1,NCC1CC[NH+](Cc2ccccc2)CC1,999.6